Acidities, calculated (isolated molecules, 298.15 K, machine-learned potential, ±0.5 kcal/mol)

O=C(C[N+](=O)[O-])c1ccccc1:

| ion formed | atom | deprotonation enthalpy (kcal/mol) |
| --- | --- | --- |
| O=C([CH-][N+](=O)[O-])c1ccccc1 | C | 332.3 |

C#Cc1ccc2ccc(N(C)C)nc2c1:

| ion formed | atom | deprotonation enthalpy (kcal/mol) |
| --- | --- | --- |
| [C-]#Cc1ccc2ccc(N(C)C)nc2c1 | C | 369.8 |

C=CC1CC(C#N)C(=O)O1:

| ion formed | atom | deprotonation enthalpy (kcal/mol) |
| --- | --- | --- |
| C=CC1C[C-](C#N)C(=O)O1 | C | 336.5 |

C#Cc1cc(OC(C)=O)cc(C(C)=O)c1:

| ion formed | atom | deprotonation enthalpy (kcal/mol) |
| --- | --- | --- |
| C#Cc1cc(OC([CH2-])=O)cc(C(C)=O)c1 | C | 353.5 |
| C#Cc1cc(OC(C)=O)cc(C([CH2-])=O)c1 | C | 355.6 |
| [C-]#Cc1cc(OC(C)=O)cc(C(C)=O)c1 | C | 362.9 |

COC(=O)c1ccc2nc(O)[nH]c2c1:

| ion formed | atom | deprotonation enthalpy (kcal/mol) |
| --- | --- | --- |
| COC(=O)c1ccc2nc([O-])[nH]c2c1 | O | 325.0 |
| COC(=O)c1ccc2nc(O)[n-]c2c1 | N | 331.8 |

COC(=O)c1ncc(CN)cn1:

| ion formed | atom | deprotonation enthalpy (kcal/mol) |
| --- | --- | --- |
| COC(=O)c1ncc(C[NH-])cn1 | N | 376.9 |

C=CN1CC(S)CC1=O:

| ion formed | atom | deprotonation enthalpy (kcal/mol) |
| --- | --- | --- |
| C=CN1CC([S-])CC1=O | S | 339.2 |
| C=CN1CC(S)[CH-]C1=O | C | 356.6 |